## Enthalpies of isomers, calculated (gas phase, 298.15 K, ±0.3 kcal/mol)

### C16H24N2OS

isomer: relative enthalpy (kcal/mol)
NN[C@H]1CC[C@H]2CCO[C@@]2(CCCc2ccccc2)S1: 0.0
NN[C@H]1CC[C@@H]2CCO[C@]2(CCCc2ccccc2)S1: 3.0
NN[C@H]1CC[C@@H]2CCO[C@@]2(CCCc2ccccc2)S1: 5.9
NN[C@H]1CC[C@H]2CCO[C@]2(CCCc2ccccc2)S1: 9.1

### C15H17N3O2

O=C[C@H]1OCCC[C@@H]1NCc1ccc2nccnc2c1: 0.0
O=C[C@H]1OCCC[C@H]1NCc1ccc2nccnc2c1: 0.3

### C10H16O2

CC(C)/C=C(\CC(=O)O)C1CC1: 0.0
CC(C)/C=C(/CC(=O)O)C1CC1: 0.5

### C10H24N2Si

C[C@H]1CN[C@@H](CN)C[C@H]1[Si](C)(C)C: 0.0
C[C@H]1CN[C@H](CN)C[C@@H]1[Si](C)(C)C: 0.2
C[C@H]1CN[C@@H](CN)C[C@@H]1[Si](C)(C)C: 2.2
C[C@H]1CN[C@H](CN)C[C@H]1[Si](C)(C)C: 2.6